**Conformers of C[C@@H](c1cc(C[C@H](F)OCCc2ccsc2)cnn1)[C@@H](Cl)C(=O)O, computed (gas phase, atoms numbered as in the SMILES, hydrogens last, from a machine-learned potential, ±0.1 kcal/mol)**

conformer: shape | relative energy (kcal/mol)
1: C1-C2-C3-C4 55°; C4-C5-C6-C7 -68°; C5-C6-C7-F8 70°; C6-C7-O9-C10 -179°; C7-O9-C10-C11 -174° | 0.00
2: C1-C2-C3-C4 -104°; C4-C5-C6-C7 99°; C5-C6-C7-F8 -172°; C6-C7-O9-C10 -168°; C7-O9-C10-C11 -91° | 1.12
3: C1-C2-C3-C4 18°; C4-C5-C6-C7 89°; C5-C6-C7-F8 -176°; C6-C7-O9-C10 -169°; C7-O9-C10-C11 170° | 1.63
4: C1-C2-C3-C4 -144°; C4-C5-C6-C7 -56°; C5-C6-C7-F8 76°; C6-C7-O9-C10 176°; C7-O9-C10-C11 -178° | 2.62